Computed electron affinities of radicals (gas phase, 298.15 K, machine-learned potential, ±0.5 kcal/mol)

radical: anion | electron affinity (kcal/mol)
- [NH]C(=O)C1C=CC=C1: [NH-]C(=O)C1C=CC=C1 | 69.3
- NC(=O)[C]1C=CC=C1: NC(=O)[c-]1cccc1 | 57.3
- [O]C(=O)CC1C=CC=C1: O=C([O-])CC1C=CC=C1 | 81.6
- O=C(O)[CH]C1C=CC=C1: O=C(O)[CH-]C1C=CC=C1 | 43.3
- [O]B(O)C1C=CC=C1: [O-]B(O)C1C=CC=C1 | 73.5
- [O]C1C=CC=C1: [O-]C1C=CC=C1 | 48.4
- [O]CCC1C=CC=C1: [O-]CCC1C=CC=C1 | 47.8